A molecule relaxed and distorted, computed positions (Å). Atoms in the order of the SMILES, hydrogens last

FC(F)(F)CCc1cccs1

7.33 eV higher:
F1: at (0.22, 3.84, -0.29)
C2: at (-0.10, 2.77, -1.00)
F3: at (0.86, 2.73, -1.95)
F4: at (-1.33, 2.98, -1.36)
C5: at (0.03, 1.62, -0.19)
C6: at (-0.25, 0.20, -0.96)
C7: at (0.02, -0.90, -0.02)
C8: at (-0.99, -1.67, 0.60)
C9: at (-0.30, -2.73, 1.31)
C10: at (1.00, -2.79, 1.39)
S11: at (1.67, -1.61, 0.39)
H12: at (1.15, 1.65, 0.27)
H13: at (-0.51, 1.64, 0.62)
H14: at (-0.94, 0.22, -1.15)
H15: at (0.39, 0.29, -1.83)
H16: at (-2.02, -1.48, 0.43)
H17: at (-0.89, -3.46, 1.86)
H18: at (1.80, -3.42, 1.86)

Relaxed:
F1: at (0.21, 3.92, -0.30)
C2: at (-0.02, 2.79, -0.99)
F3: at (0.83, 2.79, -2.03)
F4: at (-1.25, 2.89, -1.50)
C5: at (0.14, 1.57, -0.13)
C6: at (-0.14, 0.28, -0.89)
C7: at (0.06, -0.93, -0.03)
C8: at (-0.89, -1.70, 0.58)
C9: at (-0.35, -2.74, 1.37)
C10: at (1.02, -2.75, 1.36)
S11: at (1.64, -1.48, 0.38)
H12: at (1.16, 1.58, 0.26)
H13: at (-0.54, 1.68, 0.71)
H14: at (-1.17, 0.28, -1.25)
H15: at (0.50, 0.23, -1.77)
H16: at (-1.95, -1.52, 0.45)
H17: at (-0.93, -3.46, 1.92)
H18: at (1.69, -3.42, 1.86)